Vibrations (computed, isolated molecules, harmonic)

Oc1ccc2ccc(O)nc2c1, C9H7NO2

Harmonic vibrations (cm^-1): 115, 130, 251, 285, 311, 383, 390, 435, 436, 473, 482, 506, 541, 643, 647, 693, 707, 781, 791, 816, 827, 851, 865, 968, 971, 989, 1000, 1128, 1150, 1188, 1195, 1239, 1256, 1276, 1336, 1389, 1403, 1421, 1496, 1514, 1574, 1642, 1660, 1676, 3181, 3184, 3185, 3213, 3226, 3782, 3836
Zero-point energy: 90.7 kcal/mol
Entropy at 298.15 K (vibrations below 60 cm^-1 counted as 60): 384.9 J/(mol K)
Rotational constants (GHz): 2.372, 0.636, 0.501

Oc1ccc2ccc(S)nc2c1, C9H7NOS

Harmonic vibrations (cm^-1): 96, 122, 185, 269, 275, 293, 340, 362, 384, 428, 441, 474, 488, 622, 632, 635, 672, 760, 780, 788, 805, 850, 867, 899, 963, 970, 982, 987, 1118, 1148, 1171, 1187, 1224, 1248, 1290, 1338, 1382, 1416, 1466, 1490, 1559, 1614, 1643, 1673, 2718, 3181, 3182, 3185, 3206, 3213, 3838
Zero-point energy: 87.0 kcal/mol
Entropy at 298.15 K (vibrations below 60 cm^-1 counted as 60): 402.5 J/(mol K)
Rotational constants (GHz): 2.126, 0.477, 0.390

Oc1ccc2ccccc2n1, C9H7NO

Harmonic vibrations (cm^-1): 123, 171, 298, 305, 402, 454, 475, 481, 530, 531, 567, 631, 695, 730, 769, 785, 794, 838, 883, 926, 970, 978, 992, 1000, 1039, 1131, 1157, 1164, 1212, 1234, 1275, 1316, 1382, 1397, 1427, 1478, 1516, 1559, 1633, 1655, 1671, 3176, 3184, 3188, 3203, 3212, 3223, 3782
Zero-point energy: 88.0 kcal/mol
Entropy at 298.15 K (vibrations below 60 cm^-1 counted as 60): 362.4 J/(mol K)
Rotational constants (GHz): 2.858, 0.872, 0.668

Sc1ccc2ccc(-c3ccccc3)nc2c1, C15H11NS

Harmonic vibrations (cm^-1): 40, 60, 87, 103, 166, 173, 204, 258, 271, 296, 356, 369, 410, 416, 464, 477, 518, 568, 606, 620, 634, 649, 686, 706, 721, 769, 789, 792, 820, 856, 861, 890, 910, 941, 947, 960, 972, 991, 993, 1008, 1017, 1045, 1073, 1102, 1106, 1155, 1167, 1174, 1200, 1225, 1271, 1294, 1306, 1340, 1352, 1368, 1413, 1441, 1477, 1485, 1528, 1548, 1591, 1630, 1644, 1651, 1659, 2717, 3176, 3179, 3181, 3187, 3194, 3195, 3196, 3206, 3213, 3215
Zero-point energy: 134.8 kcal/mol
Entropy at 298.15 K (vibrations below 60 cm^-1 counted as 60): 484.0 J/(mol K)
Rotational constants (GHz): 1.150, 0.196, 0.169

Sc1ccc2ccc(C3CC3)nc2c1, C12H11NS

Harmonic vibrations (cm^-1): 50, 85, 113, 120, 171, 218, 220, 258, 333, 366, 368, 434, 440, 475, 518, 608, 625, 644, 694, 720, 788, 790, 798, 805, 836, 850, 890, 904, 923, 930, 960, 970, 974, 989, 1056, 1089, 1098, 1116, 1128, 1147, 1166, 1192, 1213, 1224, 1236, 1275, 1312, 1369, 1412, 1425, 1449, 1458, 1485, 1502, 1544, 1598, 1646, 1659, 2718, 3149, 3151, 3176, 3177, 3182, 3193, 3195, 3199, 3242, 3254
Zero-point energy: 123.4 kcal/mol
Entropy at 298.15 K (vibrations below 60 cm^-1 counted as 60): 451.0 J/(mol K)
Rotational constants (GHz): 1.299, 0.345, 0.278

Sc1ccc2ccccc2n1, C9H7NS

Harmonic vibrations (cm^-1): 98, 169, 207, 272, 278, 367, 397, 420, 479, 528, 534, 609, 641, 669, 761, 780, 794, 831, 861, 884, 915, 961, 972, 990, 1001, 1037, 1120, 1158, 1167, 1174, 1232, 1281, 1328, 1368, 1411, 1456, 1494, 1541, 1603, 1640, 1666, 2717, 3177, 3182, 3190, 3204, 3205, 3212
Zero-point energy: 84.3 kcal/mol
Entropy at 298.15 K (vibrations below 60 cm^-1 counted as 60): 380.0 J/(mol K)
Rotational constants (GHz): 2.717, 0.619, 0.504